**Reaction enthalpies from bond strengths (computed, gas phase, 298.15 K, bond dissociation enthalpies in kJ/mol, machine-learned potential, ±1.9 kJ/mol)**

C=CCCC[N+](=O)[O-] + Cl (hydrogen chloride) → C=CCCCl + C[N+](=O)[O-] (nitromethane); broken C-C in C=CCCC[N+](=O)[O-] 383.2, Cl-H in Cl (hydrogen chloride) 431.1; formed C-Cl in C=CCCCl 355.4, C-H in C[N+](=O)[O-] (nitromethane) 422.7; ΔH 814.3 - 778.1 = 36.2 kJ/mol

C=CCCSC + OO (hydrogen peroxide) → C=CO (vinyl alcohol) + CSCCO; broken C-C in C=CCCSC 415.2, O-O in OO (hydrogen peroxide) 209.5; formed C-O in C=CO (vinyl alcohol) 458.8, C-O in CSCCO 397.3; ΔH 624.7 - 856.1 = -231.4 kJ/mol

C=CCC[SiH3] + O (water) → C=C(O)CC[SiH3] + [H][H] (hydrogen); broken C-H in C=CCC[SiH3] 449.9, O-H in O (water) 496.4; formed C-O in C=C(O)CC[SiH3] 457.9, H-H in [H][H] (hydrogen) 435.4; ΔH 946.3 - 893.3 = 53.0 kJ/mol